**Tautomeric equilibria (computed, isolated molecules, 298.15 K, ±0.02 eV)**

tautomer A: tautomer B, ΔH (A to B) (eV), ΔG (A to B) (eV)
- C=CC1=CNC(=C(C)C)C=C1: C=Cc1ccc(C(C)C)nc1, -0.899, -0.870